**Computed reaction enthalpies from bond strengths (isolated molecules, 298.15 K, bond dissociation enthalpies in kJ/mol, ±3 kJ/mol)**

Fc1ccc(-c2cccc(CCl)c2)cc1 + N -> Nc1cccc(-c2ccc(F)cc2)c1 + CCl: ΔH 20 kJ/mol
  broken: C-C in Fc1ccc(-c2cccc(CCl)c2)cc1 422, N-H in N 449
  formed: C-N in Nc1cccc(-c2ccc(F)cc2)c1 436, C-H in CCl 415